## Conformers of CS/N=C/C=C/c1ccc(C)cc1, computed (gas phase, atoms numbered as in the SMILES, hydrogens last, machine-learned potential, ±0.4 kJ/mol)

conformer: shape | energy above the lowest (kJ/mol)
- 1: C1-S2-N3-C4 -178°; N3-C4-C5-C6 180°; C5-C6-C7-C8 179° | 0.0
- 2: C1-S2-N3-C4 -180°; N3-C4-C5-C6 -2°; C5-C6-C7-C8 178° | 12.1
- 3: C1-S2-N3-C4 179°; N3-C4-C5-C6 -1°; C5-C6-C7-C8 179° | 12.2